**Computed heats of reaction (gas phase, 298.15 K, ±0.02 eV)**

reaction: type | reaction enthalpy (eV) | ΔG (eV) | log10 K
ClCCBr + water, O -> OCCBr + hydrogen chloride, Cl: exchange of chlorine for hydroxyl | 0.197 | 0.231 | -3.9
ClCCBr + chlorine, ClCl -> ClCC(Cl)Br + hydrogen chloride, Cl: chlorination of a saturated carbon | -1.062 | -1.033 | 17.5
ClCCBr + methane, C -> bromomethane, CBr + chloroethane, CCCl: exchange of groups with methane | 0.135 | 0.085 | -1.4
ClCCBr + chlorine, ClCl -> ClC(Cl)CBr + hydrogen chloride, Cl: chlorination of a saturated carbon | -1.095 | -1.066 | 18.0
Clc1ccc(CBr)cc1 + nitric acid, O[N+](=O)[O-] -> O=[N+]([O-])c1cc(CBr)ccc1Cl + water, O: nitration of the aromatic ring with nitric acid | -0.983 | -0.918 | 15.5
Clc1ccc(CBr)cc1 + chlorine, ClCl -> Clc1ccc(CBr)cc1Cl + hydrogen chloride, Cl: chlorination of the aromatic ring | -1.169 | -1.138 | 19.2
Clc1ccc(CBr)cc1 + chlorine, ClCl -> Clc1ccc(C(Cl)Br)cc1 + hydrogen chloride, Cl: chlorination of a saturated carbon | -1.083 | -1.051 | 17.8
Clc1ccc(CBr)cc1 + ammonia, N -> NCc1ccc(Cl)cc1 + hydrogen bromide, Br: exchange of bromine for amino | 0.220 | 0.243 | -4.1
FC(F)(F)CBr + hydrogen chloride, Cl -> FC(F)(F)CCl + hydrogen bromide, Br: exchange of bromine for chlorine | 0.094 | 0.092 | -1.6
FC(F)(F)CBr + methane, C -> bromomethane, CBr + CC(F)(F)F: exchange of groups with methane | -0.118 | -0.145 | 2.4
FC(F)(F)CBr + ammonia, N -> NCC(F)(F)F + hydrogen bromide, Br: exchange of bromine for amino | -0.022 | 0.004 | -0.1
FC(F)(F)CBr + chlorine, ClCl -> FC(F)(F)C(Cl)Br + hydrogen chloride, Cl: chlorination of a saturated carbon | -0.938 | -0.908 | 15.4
FC(F)(F)OCBr + chlorine, ClCl -> FC(F)(F)OC(Cl)Br + hydrogen chloride, Cl: chlorination of a saturated carbon | -1.028 | -1.004 | 17.0
FC(F)(F)OCBr + hydrogen chloride, Cl -> FC(F)(F)OCCl + hydrogen bromide, Br: exchange of bromine for chlorine | 0.051 | 0.048 | -0.8
FC(F)(F)OCBr + ammonia, N -> NCOC(F)(F)F + hydrogen bromide, Br: exchange of bromine for amino | -0.224 | -0.210 | 3.6
FC(F)CBr + methane, C -> bromomethane, CBr + CC(F)F: exchange of groups with methane | -0.013 | -0.065 | 1.1
FC(F)CBr + methane, C -> bromoethane, CCBr + FCF: exchange of groups with methane | 0.240 | 0.169 | -2.9
FC(F)CBr -> C=C(F)F + hydrogen bromide, Br: loss of hydrogen bromide | 0.801 | 0.368 | -6.2
FC(F)CBr + ammonia, N -> NCC(F)F + hydrogen bromide, Br: exchange of bromine for amino | 0.070 | 0.099 | -1.7
Fc1ccc(CBr)cc1 + chlorine, ClCl -> Fc1ccc(CBr)c(Cl)c1 + hydrogen chloride, Cl: chlorination of the aromatic ring | -1.237 | -1.202 | 20.3
Fc1ccc(CBr)cc1 + chlorine, ClCl -> Fc1ccc(C(Cl)Br)cc1 + hydrogen chloride, Cl: chlorination of a saturated carbon | -1.086 | -1.054 | 17.8
Fc1ccc(CBr)cc1 + nitric acid, O[N+](=O)[O-] -> O=[N+]([O-])c1cc(CBr)ccc1F + water, O: nitration of the aromatic ring with nitric acid | -0.979 | -0.913 | 15.4
Fc1ccc(CBr)cc1 + methane, C -> bromomethane, CBr + Cc1ccc(F)cc1: exchange of groups with methane | 0.147 | 0.071 | -1.2